# Isomers (calculated, isolated molecules, 298.15 K)

## C12H14S (±0.6 kcal/mol)

isomer: ΔH relative to the lowest isomer listed (kcal/mol)
CS[C@H]1C=C(c2ccc(C)cc2)C1: 23.8
C=C(C)C(=S)Cc1ccc(C)cc1: 13.4
Cc1ccc(C2=CCC[C@H]2S)cc1: 0.0
CS[C@H]1CCC=C1c1ccccc1: 3.9
C=C(/C=C/c1ccc(C)cc1)SC: 15.5

## C15H23N5OS (±0.3 kcal/mol)

N[C@H]1CC[C@H]2[C@@H](CNC[C@@H]2C(=O)N[C@H]2Cc3cn[nH]c3C2)S1: 0.7
N[C@H]1CC[C@H]2[C@@H](CNC[C@H]2C(=O)N[C@@H]2Cc3cn[nH]c3C2)S1: 0.0
N[C@H]1CC[C@H]2[C@@H](CNC[C@@H]2C(=O)N[C@@H]2Cc3cn[nH]c3C2)S1: 2.7
N[C@H]1CC[C@H]2[C@H](C(=O)N[C@@H]3Cc4cn[nH]c4C3)CNC[C@@H]2S1: 1.1

## C15H16O2S (±0.8 kcal/mol)

O=C(Cc1cccs1)C[C@H](O)Cc1ccccc1: 12.7
Cc1ccc(CC(=O)C[C@H](O)c2cccs2)cc1: 11.7
CC(=O)O[C@H](Cc1ccc(C)cc1)c1cccs1: 0.0
O=C(CCc1ccccc1)C[C@H](O)c1cccs1: 12.8

## C14H11NO (±0.7 kcal/mol)

c1ccc(Oc2c[nH]c3ccccc23)cc1: 6.5
N#Cc1ccc(Cc2cccc(O)c2)cc1: 0.0
O=C/C=C/c1cccc(-c2ccncc2)c1: 13.4
C=C/C=C(/C=C)C(=O)c1ccc(C#N)cc1: 39.6